# Bonds broken and formed (calculated, isolated molecules, 298.15 K, bond dissociation enthalpies in kJ/mol, from a machine-learned potential, ±2 kJ/mol)

O=COCc1ccco1 + ClCl (chlorine) → O=COCl + ClCc1ccco1 (2-chloromethylfuran)
Broken: O-C in O=COCc1ccco1 313.6, Cl-Cl in ClCl (chlorine) 242.0
Formed: O-Cl in O=COCl 207.0, C-Cl in ClCc1ccco1 (2-chloromethylfuran) 278.5
ΔH = 555.6 - 485.5 = 70.1 kJ/mol

NCCB(O)O + [H][H] (hydrogen) → O (water) + NCCBO
Broken: O-B in NCCB(O)O 628.1, H-H in [H][H] (hydrogen) 435.4
Formed: O-H in O (water) 496.4, B-H in NCCBO 438.9
ΔH = 1063.5 - 935.3 = 128.2 kJ/mol

NC(=O)C1(N)CC1F + Cl (hydrogen chloride) → NC(=O)C1(N)CC1(F)Cl + [H][H] (hydrogen)
Broken: C-H in NC(=O)C1(N)CC1F 458.4, Cl-H in Cl (hydrogen chloride) 431.1
Formed: C-Cl in NC(=O)C1(N)CC1(F)Cl 374.2, H-H in [H][H] (hydrogen) 435.4
ΔH = 889.5 - 809.6 = 79.9 kJ/mol